Conformers, computed (gas phase, atoms numbered as in the SMILES, hydrogens last, machine-learned potential, ±0.4 kJ/mol)

O=S(=O)(c1ccccc1)[C@@H]1CC[C@@H]2CC[C@@H]3CCCC[C@@H]3N[C@H]2C1:

conformer: shape | ΔE (kJ/mol)
1: O1-S2-C4-C5 152°; O1-S2-C10-C11 -58°; S2 on C10 axial; C14 on C13 equatorial; N22 on C23 equatorial; C15 on C16 axial; N22 on C21 equatorial | 0.0
2: O1-S2-C4-C5 162°; O1-S2-C10-C11 55°; S2 on C10 axial; C14 on C13 equatorial; N22 on C23 equatorial; C15 on C16 axial; N22 on C21 equatorial | 2.9
3: O1-S2-C4-C5 -25°; O1-S2-C10-C11 -166°; S2 on C10 axial; C14 on C13 equatorial; N22 on C23 equatorial; C15 on C16 axial; N22 on C21 equatorial | 5.3
4: O1-S2-C4-C5 -164°; O1-S2-C10-C11 73° | 9.9

O=S(=O)(c1ccccc1)[C@@H]1CC[C@@H]2CC[C@@H]3CCCC[C@H]3N[C@H]2C1:

1: O1-S2-C4-C5 -17°; O1-S2-C10-C11 49°; S2 on C10 axial; C14 on C13 equatorial; N22 on C23 equatorial; C15 on C16 equatorial; N22 on C21 equatorial | 0.0
2: O1-S2-C4-C5 -34°; O1-S2-C10-C11 -61°; S2 on C10 axial; C14 on C13 equatorial; N22 on C23 equatorial; C15 on C16 equatorial; N22 on C21 equatorial | 1.0
3: O1-S2-C4-C5 150°; O1-S2-C10-C11 -63°; S2 on C10 axial; C14 on C13 equatorial; N22 on C23 equatorial; C15 on C16 equatorial; N22 on C21 equatorial | 1.1
4: O1-S2-C4-C5 31°; O1-S2-C10-C11 -178° | 11.8
5: O1-S2-C4-C5 -17°; O1-S2-C10-C11 50° | 18.9

O=S(=O)(c1ccccc1)[C@@H]1CC[C@@H]2CC[C@H]3CCCC[C@@H]3N[C@@H]2C1:

1: O1-S2-C4-C5 -158°; O1-S2-C10-C11 -56° | 0.0
2: O1-S2-C4-C5 23°; O1-S2-C10-C11 -57° | 0.1
3: O1-S2-C4-C5 18°; O1-S2-C10-C11 64° | 0.8
4: O1-S2-C4-C5 36°; O1-S2-C10-C11 -179° | 2.0
5: O1-S2-C4-C5 -32°; O1-S2-C10-C11 -51°; S2 on C10 axial; C14 on C13 equatorial; N22 on C23 axial; C15 on C16 equatorial; N22 on C21 equatorial; hydrogen bond N22-H···O3 2.18 Å | 4.2

O=S(=O)(c1ccccc1)[C@@H]1CC[C@@H]2CNCO[C@@H]21:

1: O1-S2-C4-C5 23°; O1-S2-C10-C11 -65°; C12 on C13 axial; C10 on C18 equatorial | 0.0
2: O1-S2-C4-C5 157°; O1-S2-C10-C11 168°; C12 on C13 axial; C10 on C18 equatorial | 0.0
3: O1-S2-C4-C5 -26°; O1-S2-C10-C11 -82°; C12 on C13 axial; C10 on C18 equatorial | 2.9
4: O1-S2-C4-C5 -22°; O1-S2-C10-C11 39°; C12 on C13 axial; C10 on C18 equatorial | 6.4

O=S(=O)(c1ccccc1)[C@@H]1CC[C@H]2CNCO[C@@H]21:

1: O1-S2-C4-C5 -165°; O1-S2-C10-C11 71°; C12 on C13 equatorial; C10 on C18 equatorial | 0.0
2: O1-S2-C4-C5 25°; O1-S2-C10-C11 -43°; C12 on C13 equatorial; C10 on C18 equatorial | 7.2
3: O1-S2-C4-C5 -144°; O1-S2-C10-C11 -171°; C12 on C13 equatorial; C10 on C18 equatorial | 10.1
4: O1-S2-C4-C5 16°; O1-S2-C10-C11 67°; C12 on C13 equatorial; C10 on C18 equatorial | 16.6

O=S(=O)(c1ccccc1)[C@@H]1CC[C@@H]2CSCO[C@@H]21:

1: O1-S2-C4-C5 -150°; O1-S2-C10-C11 -61°; C12 on C13 axial; C10 on C18 equatorial | 0.0
2: O1-S2-C4-C5 -28°; O1-S2-C10-C11 -84°; C12 on C13 axial; C10 on C18 equatorial | 4.0
3: O1-S2-C4-C5 -22°; O1-S2-C10-C11 38°; C12 on C13 axial; C10 on C18 equatorial | 6.0
4: O1-S2-C4-C5 -149°; O1-S2-C10-C11 -66° | 12.1
5: O1-S2-C4-C5 17°; O1-S2-C10-C11 46° | 14.4